## Geometry, calculated (gas phase, Å, at the energy minimum)

27
C9H13FN2O2
H -0.2649 2.1878 -0.2733
H 1.0071 -1.3844 2.4321
H -1.5116 2.4642 -2.8068
C -2.0836 1.7148 -2.2953
H 3.0540 -0.6116 0.2995
H 1.7995 -2.1325 -1.1930
C 2.3387 -1.3134 0.7331
H -1.5021 1.8028 0.9283
H 0.2998 0.9549 2.3814
O -2.9050 0.2846 -0.8702
H 2.3966 -0.3262 2.6675
H -0.2900 -0.8047 -1.4666
F 1.6480 1.5065 0.9974
C -1.9461 1.1992 -1.0497
C -0.9748 1.4288 0.0488
C 0.8140 0.5149 1.5257
C 0.4690 -0.5059 -0.7398
N -3.6687 0.2528 -2.1049
C 1.6623 -0.6663 1.9372
H 1.1051 0.2389 -1.2252
C -0.2172 0.1548 0.4550
O -1.0870 -0.7511 1.1204
C 1.3074 -1.7080 -0.3177
N -3.1606 1.0878 -2.8801
H 0.6493 -2.4776 0.0889
H 2.9031 -2.1879 1.0568
H -1.8426 -0.9230 0.5506

Structure: O[C@]1(Cc2cnno2)CCCC[C@H]1F

27
C9H13FN2O2
N 3.4433 -0.4513 -2.1578
H 0.7425 -1.2025 0.8859
C -0.8282 1.7402 1.1678
H -0.8136 1.2832 3.2720
C -0.2889 1.1591 -0.1168
C -0.4083 0.8690 2.3494
H 0.8018 1.2108 -0.1377
F -0.7451 1.9277 -1.1998
C -0.8817 -0.5665 2.1512
H 0.6812 0.8844 2.4464
O -2.1564 -0.3246 -0.4442
N 3.3931 -1.5090 -1.4885
C -0.7400 -0.2778 -0.3536
C -0.3466 -1.1357 0.8421
H -0.5391 -1.8520 -1.7863
H -0.7240 -2.1445 0.6696
H 2.0010 0.9367 -2.9432
C 1.3057 -0.8157 -1.7922
H -1.9163 1.7774 1.1022
H -2.4292 0.3421 -1.0819
H -0.4615 2.7605 1.2757
C 2.1781 0.0369 -2.3852
H -0.5808 -0.2378 -2.4945
O 2.0115 -1.7952 -1.2202
C -0.1742 -0.8312 -1.6763
H -1.9718 -0.5916 2.1353
H -0.5528 -1.1926 2.9805

Structure: O[C@]1(Cc2cnno2)CCCC[C@@H]1F